Geometry (calculated, isolated molecules, Å, at the energy minimum)

NC(=O)c1nccc(N)n1, C5H6N4O

16
NC(=O)c1nccc(N)n1 C5H6N4O
C 0.653 -0.223 -0.263
C -0.524 1.703 -0.197
H -2.475 1.585 0.693
H -2.111 -1.983 1.541
H 3.713 -0.571 -1.526
N 0.607 1.076 -0.554
H 2.628 0.800 -1.394
H -3.113 -0.608 1.757
H -0.580 2.759 -0.423
N 2.836 -0.171 -1.253
O 2.087 -2.140 -0.405
C 1.927 -0.962 -0.641
N -0.286 -0.950 0.331
C -1.571 1.061 0.420
N -2.385 -1.064 1.241
C -1.406 -0.311 0.673

Rotational constants (GHz): 2.747, 1.035, 0.752

NC(=O)c1nccc(Oc2ccccc2)n1, C11H9N3O2

25
NC(=O)c1nccc(Oc2ccccc2)n1 C11H9N3O2
N 1.695 3.788 1.225
O 0.756 2.921 -0.653
C -0.533 -2.329 -2.901
H 1.858 4.676 0.789
H 1.521 0.326 4.224
C 0.944 1.512 1.273
C -2.281 -0.793 -2.281
H -3.131 -0.183 -2.550
H -0.024 -2.918 -3.650
C -0.080 -2.349 -1.585
N 0.387 0.501 0.604
C -1.842 -0.810 -0.964
H 0.772 -2.943 -1.289
H -2.329 -0.218 -0.203
C 0.619 -0.763 2.615
O -0.315 -1.695 0.687
C 1.115 2.807 0.498
H 1.966 3.607 2.174
C 0.230 -0.619 1.278
C -0.742 -1.588 -0.640
H -1.977 -1.533 -4.273
H 0.479 -1.694 3.141
C -1.631 -1.552 -3.250
N 1.357 1.503 2.535
C 1.187 0.346 3.196

Rotational constants (GHz): 0.961, 0.349, 0.277

NCc1ccnc(-c2ccc(F)cc2)n1, C11H10FN3

25
NCc1ccnc(-c2ccc(F)cc2)n1 C11H10FN3
H 2.414 -1.607 2.160
N -0.998 -1.264 -0.996
C 0.189 3.412 -1.140
N 1.152 -2.837 3.257
N 0.434 -0.356 0.674
C -0.312 -0.261 -0.432
C 1.375 -1.617 2.493
C -0.911 -2.447 -0.393
H 0.832 2.033 0.375
F -0.624 4.739 -2.896
C 0.264 2.166 -0.533
H 0.687 4.277 -0.728
C 0.509 -1.551 1.263
H -1.462 -3.258 -0.851
C -0.393 1.065 -1.085
H 1.216 -0.690 3.050
H 0.285 -2.778 3.774
C -0.163 -2.655 0.755
H -0.091 -3.618 1.234
H 1.889 -2.961 3.936
H -1.772 2.610 -3.790
C -1.128 1.226 -2.261
H -1.634 0.371 -2.682
C -1.209 2.466 -2.880
C -0.548 3.536 -2.304

Rotational constants (GHz): 1.787, 0.273, 0.238